Isomers, calculated (gas phase, 298.15 K)

C13H19NO (±0.03 eV)

{"isomer": "Cc1cccc(C(=O)NCC(C)(C)C)c1", "delta_h_relative_to_the_lowest_isomer_listed_ev": 0.000}
{"isomer": "CCCC(=O)N(C)CCc1ccccc1", "delta_h_relative_to_the_lowest_isomer_listed_ev": 0.526}
{"isomer": "COC1CCN(Cc2ccccc2)CC1", "delta_h_relative_to_the_lowest_isomer_listed_ev": 1.539}

C11H18N4 (±0.03 eV)

{"isomer": "Cc1ncnnc1NCC1CCCCC1", "delta_h_relative_to_the_lowest_isomer_listed_ev": 0.000}
{"isomer": "CC(C)(C)[C@H]1c2nncnc2C[C@@H]1CN", "delta_h_relative_to_the_lowest_isomer_listed_ev": 0.243}
{"isomer": "NN[C@H]1CCC[C@@H]1CNc1cccnc1", "delta_h_relative_to_the_lowest_isomer_listed_ev": 0.672}
{"isomer": "C=Cc1cnnc([C@](C)(CC)[C@@H](C)N)n1", "delta_h_relative_to_the_lowest_isomer_listed_ev": 0.837}
{"isomer": "c1cc(NC[C@H]2CCCNCC2)cnn1", "delta_h_relative_to_the_lowest_isomer_listed_ev": 0.845}
{"isomer": "c1ncc(CNC2CCCCCC2)nn1", "delta_h_relative_to_the_lowest_isomer_listed_ev": 0.946}
{"isomer": "C#C[C@H]([C@@H](C)CCN)N(C)c1ccn[nH]1", "delta_h_relative_to_the_lowest_isomer_listed_ev": 2.057}

C5H3N5O3 (±0.02 eV)

{"isomer": "O=C(Oc1conn1)c1ncn[nH]1", "delta_h_relative_to_the_lowest_isomer_listed_ev": 0.000}
{"isomer": "O=C(Nc1cnco1)c1nnno1", "delta_h_relative_to_the_lowest_isomer_listed_ev": 0.150}
{"isomer": "O=C(Nc1cnno1)c1ncon1", "delta_h_relative_to_the_lowest_isomer_listed_ev": 0.432}
{"isomer": "N#C[C@H](c1ncnc(O)n1)[N+](=O)[O-]", "delta_h_relative_to_the_lowest_isomer_listed_ev": 0.694}
{"isomer": "O=C(C#Cn1ncnn1)O/C=N\\O", "delta_h_relative_to_the_lowest_isomer_listed_ev": 3.176}

C11H15NO2 (±0.01 eV)

{"isomer": "C=C[C@H](CC(C)=O)OC/C=C/CC#N", "delta_h_relative_to_the_lowest_isomer_listed_ev": 0.000}
{"isomer": "C=C[C@H](CC(C)=O)OC/C=C\\CC#N", "delta_h_relative_to_the_lowest_isomer_listed_ev": 0.041}

C7H14O4 (±0.02 eV)

{"isomer": "CC(C)(C)C(O)(O)CC(=O)O", "delta_h_relative_to_the_lowest_isomer_listed_ev": 0.000}
{"isomer": "CC(=O)OC(O)(O)CC(C)C", "delta_h_relative_to_the_lowest_isomer_listed_ev": 0.119}
{"isomer": "CC(C)(C)CC(O)(O)C(=O)O", "delta_h_relative_to_the_lowest_isomer_listed_ev": 0.340}
{"isomer": "CCC[C@](O)(OC)OC(C)=O", "delta_h_relative_to_the_lowest_isomer_listed_ev": 0.651}
{"isomer": "CC[C@](O)(COC(C)=O)OC", "delta_h_relative_to_the_lowest_isomer_listed_ev": 0.961}
{"isomer": "COCC(O)(O)CCC(C)=O", "delta_h_relative_to_the_lowest_isomer_listed_ev": 1.369}
{"isomer": "CO[C@](O)(CO)CCC(C)=O", "delta_h_relative_to_the_lowest_isomer_listed_ev": 1.409}
{"isomer": "CO[C@](O)(CCO)CC(C)=O", "delta_h_relative_to_the_lowest_isomer_listed_ev": 1.461}
{"isomer": "COC[C@](O)(CC(C)=O)OC", "delta_h_relative_to_the_lowest_isomer_listed_ev": 1.930}
{"isomer": "COCCC(=O)[C@H](O)COC", "delta_h_relative_to_the_lowest_isomer_listed_ev": 2.443}
{"isomer": "CO[C@](O)(CCO)C[C@H]1CO1", "delta_h_relative_to_the_lowest_isomer_listed_ev": 2.691}
{"isomer": "CO[C@](O)(CCCO)[C@H]1CO1", "delta_h_relative_to_the_lowest_isomer_listed_ev": 2.751}

C10H13N (±0.009 eV)

{"isomer": "C/C(=C/N)c1ccc(C)cc1", "delta_h_relative_to_the_lowest_isomer_listed_ev": 0.000}
{"isomer": "C/C(=C\\N)c1ccc(C)cc1", "delta_h_relative_to_the_lowest_isomer_listed_ev": 0.009}